## Bond strengths, computed (gas phase, 298.15 K, some bonds left out, from a machine-learned potential, ±2 kJ/mol)

### CC1OC1N

| bond | radicals formed | bond dissociation enthalpy (kJ/mol) |
| --- | --- | --- |
| C-C | [CH3] + NC1[CH]O1 | 395.1 |
| C-N | CC1[CH]O1 + [NH2] | 407.1 |
| C-H | [CH2]C1OC1N + [H] | 417.4 |
| C-H | C[C]1OC1N + [H] | 419.0 |
| C-H | CC1O[C]1N + [H] | 434.0 |
| N-H | CC1OC1[NH] + [H] | 418.3 |

### C1CN1

| bond | radicals formed | bond dissociation enthalpy (kJ/mol) |
| --- | --- | --- |
| C-H | [CH]1CN1 + [H] | 438.6 |
| N-H | C1C[N]1 + [H] | 391.7 |

### CC(=O)OC(CC#N)N(C)C

| bond | radicals formed | bond dissociation enthalpy (kJ/mol) |
| --- | --- | --- |
| C-C | [CH3] + CN(C)C(CC#N)O[C]=O | 390.8 |
| C-O | C[C]=O + CN(C)C([O])CC#N | 424.9 |
| C-O | CC([O])=O + CN(C)[CH]CC#N | 356.7 |
| C-C | CC(=O)O[CH]N(C)C + [CH2]C#N | 331.1 |
| C-C | [CH2]C(OC(C)=O)N(C)C + [C]#N | 503.7 |
| C-N | CC(=O)O[CH]CC#N + C[N]C | 351.1 |
| C-N | C[N]C(CC#N)OC(C)=O + [CH3] | 339.1 |
| C-H | [CH2]C(=O)OC(CC#N)N(C)C + [H] | 412.3 |
| C-H | CC(=O)O[C](CC#N)N(C)C + [H] | 409.4 |
| C-H | CC(=O)OC([CH]C#N)N(C)C + [H] | 391.9 |
| C-H | [CH2]N(C)C(CC#N)OC(C)=O + [H] | 394.8 |

### CC#Cc1cccc(NC(C)=O)c1

| bond | radicals formed | bond dissociation enthalpy (kJ/mol) |
| --- | --- | --- |
| C-C | [CH3] + [C]#Cc1cccc(NC(C)=O)c1 | 515.5 |
| C-C | [C]#CC + CC(=O)Nc1c[c]ccc1 | 583.0 |
| C-N | CC#Cc1c[c]ccc1 + CC([NH])=O | 458.5 |
| C-N | CC#Cc1cccc([NH])c1 + C[C]=O | 347.9 |
| C-C | CC#Cc1cccc(N[C]=O)c1 + [CH3] | 367.5 |
| C-H | [CH2]C#Cc1cccc(NC(C)=O)c1 + [H] | 369.7 |
| C-H | CC#Cc1[c]ccc(NC(C)=O)c1 + [H] | 479.0 |
| C-H | CC#Cc1c[c]cc(NC(C)=O)c1 + [H] | 471.4 |
| C-H | CC#Cc1cc[c]c(NC(C)=O)c1 + [H] | 474.8 |
| N-H | CC#Cc1cccc([N]C(C)=O)c1 + [H] | 404.2 |
| C-H | [CH2]C(=O)Nc1cccc(C#CC)c1 + [H] | 409.5 |
| C-H | CC#Cc1[c]c(NC(C)=O)ccc1 + [H] | 477.2 |

### O=Cc1ccc([N+](=O)[O-])cn1

| bond | radicals formed | bond dissociation enthalpy (kJ/mol) |
| --- | --- | --- |
| C-C | [CH]=O + O=[N+]([O-])c1cc[c]nc1 | 391.4 |
| C-H | O=[C]c1ccc([N+](=O)[O-])cn1 + [H] | 393.4 |
| C-H | O=Cc1[c]cc([N+](=O)[O-])cn1 + [H] | 484.9 |
| C-H | O=Cc1c[c]c([N+](=O)[O-])cn1 + [H] | 483.1 |
| C-H | O=Cc1ccc([N+](=O)[O-])[c]n1 + [H] | 461.2 |
| C-N | O=Cc1cc[c]cn1 + O=[N+][O-] | 295.8 |

### OC(Br)C=COc1ccccc1

| bond | radicals formed | bond dissociation enthalpy (kJ/mol) |
| --- | --- | --- |
| C-O | [OH] + Br[CH]C=COc1ccccc1 | 343.7 |
| C-Br | O[CH]C=COc1ccccc1 + [Br] | 215.8 |
| C-C | O[CH]Br + [CH]=COc1ccccc1 | 427.0 |
| C-O | [CH]=CC(O)Br + [O]c1ccccc1 | 339.1 |
| C-O | [O]C=CC(O)Br + [c]1ccccc1 | 312.1 |
| C-H | O[C](Br)C=COc1ccccc1 + [H] | 357.3 |
| C-H | OC(Br)[C]=COc1ccccc1 + [H] | 468.6 |
| C-H | OC(Br)C=[C]Oc1ccccc1 + [H] | 458.9 |
| C-H | OC(Br)C=COc1[c]cccc1 + [H] | 474.5 |
| C-H | OC(Br)C=COc1c[c]ccc1 + [H] | 472.7 |
| C-H | OC(Br)C=COc1cc[c]cc1 + [H] | 475.9 |

### O=Cc1cc(Cc2ccccc2)on1

| bond | radicals formed | bond dissociation enthalpy (kJ/mol) |
| --- | --- | --- |
| C-C | [CH]=O + [c]1cc(Cc2ccccc2)on1 | 422.4 |
| C-C | O=Cc1c[c]on1 + [CH2]c1ccccc1 | 422.0 |
| C-C | [CH2]c1cc(C=O)no1 + [c]1ccccc1 | 381.1 |
| C-H | O=[C]c1cc(Cc2ccccc2)on1 + [H] | 391.9 |
| C-H | O=Cc1[c]c(Cc2ccccc2)on1 + [H] | 515.5 |
| C-H | O=Cc1cc([CH]c2ccccc2)on1 + [H] | 343.7 |
| C-H | O=Cc1cc(Cc2[c]cccc2)on1 + [H] | 472.6 |
| C-H | O=Cc1cc(Cc2c[c]ccc2)on1 + [H] | 472.3 |
| C-H | O=Cc1cc(Cc2cc[c]cc2)on1 + [H] | 473.3 |

### CC(C)(Cl)CCN

| bond | radicals formed | bond dissociation enthalpy (kJ/mol) |
| --- | --- | --- |
| C-C | [CH3] + C[C](Cl)CCN | 361.5 |
| C-Cl | C[C](C)CCN + [Cl] | 355.6 |
| C-C | C[C](C)Cl + [CH2]CN | 362.6 |
| C-C | [CH2]C(C)(C)Cl + [CH2]N | 339.9 |
| C-N | [CH2]CC(C)(C)Cl + [NH2] | 355.2 |
| C-H | [CH2]C(C)(Cl)CCN + [H] | 425.7 |
| C-H | CC(C)(Cl)[CH]CN + [H] | 412.3 |
| C-H | CC(C)(Cl)C[CH]N + [H] | 379.1 |
| N-H | CC(C)(Cl)CC[NH] + [H] | 415.5 |